Conformers, computed (isolated molecules, atoms numbered as in the SMILES, hydrogens last, machine-learned potential, ±0.1 kcal/mol)

ClC/C=C\[C@H]1C[C@H]1Oc1ccccc1

conformer,shape,relative energy (kcal/mol)
1,Cl1-C2-C3-C4 86°; C3-C4-C5-C6 149°; C6-C7-O8-C9 153°; C7-O8-C9-C10 -9°,0.00
2,Cl1-C2-C3-C4 92°; C3-C4-C5-C6 149°; C6-C7-O8-C9 152°; C7-O8-C9-C10 175°,0.04
3,Cl1-C2-C3-C4 -103°; C3-C4-C5-C6 149°; C6-C7-O8-C9 153°; C7-O8-C9-C10 176°,0.70
4,Cl1-C2-C3-C4 -117°; C3-C4-C5-C6 75°; C6-C7-O8-C9 156°; C7-O8-C9-C10 177°,2.20
5,Cl1-C2-C3-C4 -111°; C3-C4-C5-C6 59°; C6-C7-O8-C9 -83°; C7-O8-C9-C10 3°,2.43

ClC/C=C/[C@H]1C[C@H]1c1ccncc1

conformer,shape,relative energy (kcal/mol)
1,Cl1-C2-C3-C4 -116°; C3-C4-C5-C6 149°; C6-C7-C8-C9 -42°,0.00
2,Cl1-C2-C3-C4 117°; C3-C4-C5-C6 146°; C6-C7-C8-C9 147°,0.02
3,Cl1-C2-C3-C4 117°; C3-C4-C5-C6 29°; C6-C7-C8-C9 15°,0.28
4,Cl1-C2-C3-C4 117°; C3-C4-C5-C6 26°; C6-C7-C8-C9 13°,0.30
5,Cl1-C2-C3-C4 -123°; C3-C4-C5-C6 16°; C6-C7-C8-C9 4°,0.82

Clc1ccc([C@H]2C[C@H]2/C=C/C2CC2)cc1

conformer,shape,relative energy (kcal/mol)
1,C4-C5-C6-C7 -145°; C7-C8-C9-C10 -150°; C9-C10-C11-C12 94°,0.00
2,C4-C5-C6-C7 -141°; C7-C8-C9-C10 -147°; C9-C10-C11-C12 -19°,0.34
3,C4-C5-C6-C7 -158°; C7-C8-C9-C10 -14°; C9-C10-C11-C12 -20°,0.63

Clc1ccc([C@H]2C[C@@H]2/C=C/C2CC2)cc1

conformer,shape,relative energy (kcal/mol)
1,C4-C5-C6-C7 -167°; C7-C8-C9-C10 148°; C9-C10-C11-C12 95°,0.00
2,C4-C5-C6-C7 -151°; C7-C8-C9-C10 -95°; C9-C10-C11-C12 -145°,0.11
3,C4-C5-C6-C7 -127°; C7-C8-C9-C10 146°; C9-C10-C11-C12 23°,0.13
4,C4-C5-C6-C7 -118°; C7-C8-C9-C10 146°; C9-C10-C11-C12 92°,0.21
5,C4-C5-C6-C7 -33°; C7-C8-C9-C10 -32°; C9-C10-C11-C12 -27°,0.86